## Computed reaction enthalpies from bond strengths (gas phase, 298.15 K, bond dissociation enthalpies in kJ/mol, ±2 kJ/mol)

CC1CCCCCC1 + O -> CO + C1CCCCCC1; broken C-C in CC1CCCCCC1 358.7, O-H in O 496.4; formed C-O in CO 384.1, C-H in C1CCCCCC1 401.4; ΔH 855.1 - 785.5 = 69.6 kJ/mol

CC1CCCCCO1 + ClCl -> Cl + CC1CCCC(Cl)CO1; broken H-C in CC1CCCCCO1 403.8, Cl-Cl in ClCl 242.0; formed H-Cl in Cl 431.1, C-Cl in CC1CCCC(Cl)CO1 346.8; ΔH 645.8 - 777.9 = -132.1 kJ/mol